## Enthalpies of isomers, calculated (gas phase, 298.15 K, machine-learned potential, ±1.3 kJ/mol)

### C17H25N3O2

isomer,enthalpy above the lowest of these (kJ/mol)
O=C(C[C@@]1(CCO)CNc2cnccc2C1)[C@@H]1CCCNC1,0
O=C(C[C@@]1(CCO)CNc2cnccc2C1)[C@H]1CCCNC1,9

### C11H18N6O4

isomer,enthalpy above the lowest of these (kJ/mol)
NNCOC(=O)c1cnc(C[C@@H]2CNC[C@H]([N+](=O)[O-])C2)[nH]1,0
NNCOC(=O)c1cnc(C[C@@H]2CNC[C@@H]([N+](=O)[O-])C2)[nH]1,4

### C18H22N2O2

isomer,enthalpy above the lowest of these (kJ/mol)
CC(=O)[C@@H](N)[C@@]12CC[C@@H](C#Cc3ccccc3)[C@@H]1OCNC2,0
CC(=O)[C@@H](N)[C@@]12CC[C@H](C#Cc3ccccc3)[C@@H]1OCNC2,4
CC(=O)[C@@H](N)[C@]12CC[C@@H](C#Cc3ccccc3)[C@@H]1OCNC2,6
CC(=O)[C@@H](N)[C@@]12CC[C@H](C#Cc3ccccc3)[C@H]1OCNC2,8